**Calculated deprotonation enthalpies of C=CN1CCC(CO)CC1=O (gas phase, 298.15 K, from a machine-learned potential, ±0.5 kcal/mol)**

ion formed: atom | deprotonation enthalpy (kcal/mol)
- C=CN1CCC(CO)[CH-]C1=O: C | 361.8
- C=CN1CCC(C[O-])CC1=O: O | 364.0